**Computed conformers (gas phase, atoms numbered as in the SMILES, hydrogens last, ±0.4 kJ/mol)**

**CS(=O)(=O)c1nncc2cnnnc12**

conformer	shape	energy above the lowest (kJ/mol)
1	C1-S2-C5-N6 0°	0.00
2	C1-S2-C5-N6 125°	8.11

**CS(=O)(=O)c1nncnc1/C=N/c1conn1**

conformer	shape	energy above the lowest (kJ/mol)
1	C1-S2-C5-N6 -15°; N9-C10-C11-N12 -159°; C11-N12-C13-C14 179°	0.00
2	C1-S2-C5-N6 1°; N9-C10-C11-N12 -9°; C11-N12-C13-C14 179°	1.99

**CS(=O)(=O)c1nncnc1/C=N\c1conn1**

conformer	shape	energy above the lowest (kJ/mol)
1	C1-S2-C5-N6 5°; N9-C10-C11-N12 103°; C11-N12-C13-C14 169°	0.00
2	C1-S2-C5-N6 48°; N9-C10-C11-N12 -108°; C11-N12-C13-C14 -176°	3.40
3	C1-S2-C5-N6 57°; N9-C10-C11-N12 -74°; C11-N12-C13-C14 161°	4.14
4	C1-S2-C5-N6 41°; N9-C10-C11-N12 -66°; C11-N12-C13-C14 163°	4.65